Computed conformers (isolated molecules, atoms numbered as in the SMILES, hydrogens last, ±0.4 kJ/mol)

FC[C@@H]1CC[C@@H](Cc2ccccc2)CC1

conformer,shape,relative energy (kJ/mol)
1,F1-C2-C3-C4 -60°; C5-C6-C7-C8 -173°; C6-C7-C8-C9 -105°; C2 on C3 equatorial; C7 on C6 equatorial,0.0
2,F1-C2-C3-C4 -177°; C5-C6-C7-C8 62°; C6-C7-C8-C9 -90°; C2 on C3 equatorial; C7 on C6 equatorial,3.0
3,F1-C2-C3-C4 62°; C5-C6-C7-C8 63°; C6-C7-C8-C9 89°; C2 on C3 equatorial; C7 on C6 equatorial,3.8
4,F1-C2-C3-C4 -59°; C5-C6-C7-C8 -174°; C6-C7-C8-C9 72°; C2 on C3 axial; C7 on C6 axial,13.2
5,F1-C2-C3-C4 64°; C5-C6-C7-C8 -62°; C6-C7-C8-C9 106°; C2 on C3 axial; C7 on C6 axial,18.0

FC[C@@H]1CC[C@H](Cl)CC1

conformer,shape,relative energy (kJ/mol)
1,F1-C2-C3-C4 -176°; C2 on C3 equatorial; Cl7 on C6 axial,0.0
2,F1-C2-C3-C4 -60°; C2 on C3 axial; Cl7 on C6 equatorial,6.3
3,F1-C2-C3-C4 64°; C2 on C3 axial; Cl7 on C6 equatorial,10.6
4,F1-C2-C3-C4 59°,27.3

FC[C@@H]1CC[C@@H](c2ccco2)CC1

conformer,shape,relative energy (kJ/mol)
1,F1-C2-C3-C4 -176°; C5-C6-C7-C8 117°; C2 on C3 equatorial; C7 on C6 equatorial,0.0
2,F1-C2-C3-C4 -61°; C5-C6-C7-C8 -117°; C2 on C3 equatorial; C7 on C6 equatorial,0.8
3,F1-C2-C3-C4 62°; C5-C6-C7-C8 61°; C2 on C3 equatorial; C7 on C6 equatorial,6.1
4,F1-C2-C3-C4 -172°; C5-C6-C7-C8 -116°,25.3
5,F1-C2-C3-C4 -173°; C5-C6-C7-C8 68°,31.7

FC[C@@H]1CC[C@@H](c2ccncc2)CC1

conformer,shape,relative energy (kJ/mol)
1,F1-C2-C3-C4 -61°; C5-C6-C7-C8 -119°; C2 on C3 equatorial; C7 on C6 equatorial,0.0
2,F1-C2-C3-C4 66°; C5-C6-C7-C8 69°,28.8
3,F1-C2-C3-C4 -57°; C5-C6-C7-C8 60°,29.5

fluoromethylcyclohexane (FCC1CCCCC1)

conformer,shape,relative energy (kJ/mol)
1,F1-C2-C3-C4 62°; C2 on C3 equatorial,0.0
2,F1-C2-C3-C4 175°; C2 on C3 axial,6.0
3,F1-C2-C3-C4 -64°; C2 on C3 axial,10.6
4,F1-C2-C3-C4 65°,24.8
5,F1-C2-C3-C4 -60°,25.5

Fc1ccc([C@@H]2CC[C@H](Br)CC2)cc1

conformer,shape,relative energy (kJ/mol)
1,C4-C5-C6-C7 -118°; C5 on C6 equatorial; Br10 on C9 axial,0.0
2,C4-C5-C6-C7 -123°,28.4
3,C4-C5-C6-C7 -115°,29.8